A relaxed molecule: calculated positions (Å); atoms in the order of the SMILES, hydrogens last

21
C7H8F3NO2
C 0.821 -2.913 -1.391
C 0.509 -1.517 -0.934
O -0.554 -1.227 -0.425
C 1.588 -0.474 -1.126
C 1.106 0.902 -0.706
C 0.758 0.902 0.764
O 1.393 0.311 1.602
N -0.318 1.748 1.102
C -1.416 1.215 1.419
C -2.587 2.081 1.815
F -2.300 3.371 1.828
F -3.602 1.885 0.965
F -3.013 1.731 3.033
H -0.007 -3.575 -1.160
H 1.730 -3.266 -0.904
H 1.008 -2.916 -2.465
H 2.451 -0.776 -0.529
H 1.907 -0.481 -2.170
H 1.891 1.644 -0.855
H 0.240 1.214 -1.284
H -1.606 0.143 1.418

SMILES: CC(=O)CCC(=O)/N=C/C(F)(F)F